**Binding of pairs of molecules (calculated, isolated molecules, best geometry found, against the relaxed molecules far apart, ±0.4 kJ/mol)**

pair                                       binding energy (kJ/mol)  closest contact
COC[C@@H]1CN1 with ethylene oxide (C1CO1)  17                       O···H 2.47 Å
CCCC(O)O with bromomethane (CBr)           19                       O···H 2.33 Å

22
COC[C@@H]1CN1 and C1CO1, binding energy 17 kJ/mol
C 1.280 -1.958 -1.887
O 0.663 -1.063 -0.991
C -0.731 -0.986 -1.221
C -1.317 -0.017 -0.247
C -1.748 -0.471 1.087
N -2.745 -0.217 0.031
H 2.342 -1.968 -1.661
H 1.135 -1.640 -2.924
H 0.878 -2.968 -1.772
H -1.202 -1.966 -1.084
H -0.922 -0.661 -2.251
H -0.956 1.001 -0.312
H -1.673 0.235 1.901
H -1.635 -1.514 1.348
H -3.182 0.682 0.194
C 1.563 2.605 1.169
C 1.345 1.230 1.611
O 0.267 2.174 1.587
H 2.044 3.311 1.833
H 1.654 2.809 0.110
H 1.274 0.438 0.876
H 1.664 0.944 2.604

21
CCCC(O)O and CBr, binding energy 19 kJ/mol
C 0.330 2.583 0.552
C -0.485 1.729 1.514
C 0.121 0.355 1.770
C 0.230 -0.515 0.536
O 0.725 -1.756 0.951
O -1.009 -0.658 -0.132
H 0.343 2.155 -0.449
H -0.086 3.586 0.475
H 1.363 2.675 0.891
H -0.575 2.247 2.470
H -1.497 1.610 1.126
H 1.122 0.455 2.194
H -0.476 -0.196 2.502
H 0.886 -0.071 -0.214
H 0.957 -2.253 0.160
H -1.619 -1.057 0.496
C -0.245 -2.128 -3.038
Br 1.508 -2.603 -2.348
H -0.767 -3.054 -3.242
H -0.086 -1.558 -3.944
H -0.740 -1.547 -2.269